Bonds broken and formed, calculated (isolated molecules, 298.15 K, bond dissociation enthalpies in kcal/mol, machine-learned potential, ±0.4 kcal/mol):

CC(=N)OCBr + C → CBr + COC(C)=N: ΔH 2.4 kcal/mol
  broken: Br-C in CC(=N)OCBr 67.0, C-H in C 104.7
  formed: Br-C in CBr 70.2, C-H in COC(C)=N 99.1